Bracelet cut from zinc oxide, Zn24O24, computed

Root-mean-square spreads of the atoms along three axes (Å): as cut 4.9 × 4.3 × 1.1, relaxed 3.5 × 2.8 × 1.8

Energy released: 42.6 eV, ±2%

As cut (Å):
Zn (-6.82, -2.27, 0.01); Zn (-6.83, 2.26, -0.00); O (-5.71, -3.43, -1.11); O (-5.67, -1.14, 1.13); O (-5.70, 1.15, -1.12); O (-5.68, 3.41, 1.12); Zn (-4.55, -4.56, 0.01); Zn (-4.56, -2.26, 2.28); Zn (-4.56, -0.02, -0.06); Zn (-4.55, 2.26, 2.27); Zn (-4.53, 4.58, -0.02); O (-3.42, -5.69, -1.16); O (-3.43, -3.39, 1.15); O (-3.43, 1.13, 1.18); O (-3.40, 5.67, 1.11); Zn (-2.28, -6.86, 0.00); Zn (-2.27, 4.52, 2.28); Zn (-2.30, 6.85, 0.02); O (-1.15, -5.68, 1.10); O (-1.15, 5.69, -1.17); Zn (0.01, -6.83, 2.27); Zn (0.01, -4.54, 0.00); Zn (-0.01, 4.55, 0.01); Zn (0.00, 6.84, 2.27); O (1.15, -7.98, 1.15); O (1.16, -5.68, -1.13); O (1.12, 5.69, 1.15); Zn (2.27, -6.84, -0.02); Zn (2.26, 6.84, 0.01); O (3.43, -5.67, 1.16); O (3.44, 5.70, -1.12); Zn (4.53, -4.54, 0.00); Zn (4.57, -0.02, -0.03); Zn (4.54, 4.51, 0.01); O (5.68, -3.44, 1.16); O (5.67, -1.12, -1.15); O (5.66, 1.15, 1.14); O (5.67, 3.38, -1.14); O (5.65, 5.66, 1.11); Zn (6.84, -2.23, -0.01); Zn (6.86, -0.02, -2.24); Zn (6.83, 0.01, 2.28); Zn (6.84, 2.28, -0.00); O (7.99, -3.42, -1.14); O (7.95, -1.09, 1.12); O (7.93, 1.16, -1.11); O (7.96, 3.36, 1.14); Zn (9.11, 0.01, -0.01)

Relaxed (Å):
Zn -4.27 -2.83 -2.70
Zn -3.78 3.06 0.04
O -4.20 -4.39 -3.51
O -3.87 -1.45 -1.68
O -4.82 1.76 -0.53
O -2.81 4.42 0.53
Zn -2.70 -5.20 -2.97
Zn -2.19 -1.86 -0.86
Zn -4.01 0.16 -0.56
Zn -0.86 -0.33 1.21
Zn -1.11 4.63 1.00
O -1.21 -5.84 -2.32
O -0.63 -2.76 -1.00
O -2.50 -0.50 0.45
O 0.33 3.99 2.15
Zn -0.31 -4.65 -1.29
Zn 1.26 2.46 1.71
Zn 1.50 5.39 1.64
O 1.11 -4.56 0.02
O 0.10 6.09 0.37
Zn 1.17 -5.63 1.42
Zn 0.78 -2.63 0.33
Zn 1.23 5.99 -0.99
Zn 3.40 4.97 0.30
O 1.15 -6.42 2.99
O 0.26 -1.71 2.06
O 2.87 5.58 -1.65
Zn 0.90 -5.08 4.13
Zn 3.38 4.13 -2.59
O 0.72 -3.55 4.97
O 4.17 2.76 -3.39
Zn 1.13 -2.20 3.83
Zn 1.79 -0.44 1.90
Zn 4.36 1.63 -2.04
O 2.61 -1.02 3.57
O 2.24 -1.29 0.03
O 0.58 0.89 0.78
O 2.55 2.75 -0.53
O 4.01 3.13 -0.23
Zn 5.97 -0.85 1.46
Zn 4.05 -1.58 -0.24
Zn 3.90 0.26 3.34
Zn 2.16 0.69 -0.37
O 5.69 -2.17 0.33
O 5.51 0.65 2.37
O 4.20 0.45 -0.66
O 2.86 1.44 2.12
Zn 4.44 1.63 1.01

---

Bridge cut from table salt, Na20Cl20

Root-mean-square spreads of the atoms along three axes (Å): as cut 7.4 × 3.2 × 1.3, relaxed 4.2 × 2.6 × 1.8

Energy released: 8.5 eV, ±2%

---

Dumbbell cut from magnesium oxide, Mg15O15, heated, 1.5 ps at each temperature

temperature (K): 300, 700, 1100, 1600, 2200
bonds left from before heating: 100%, 100%, 100%, 100%, 91%
pieces: 1, 1, 1, 1, 1
outcome: holds its shape, holds its shape, holds its shape, bends but holds, bends but holds

---

Ring cut from zinc oxide, Zn26O26

Root-mean-square spreads of the atoms along three axes (Å): as cut 4.9 × 4.6 × 1.2, relaxed 4.7 × 3.4 × 1.4

Energy released: 44.8 eV, ±2%

As cut (Å):
Zn -9.11 -0.01 0.01
O -7.95 -1.13 -1.14
O -7.93 1.15 1.18
O -7.97 3.41 -1.15
Zn -6.82 -2.32 0.02
Zn -6.85 0.02 -2.27
Zn -6.81 2.29 0.02
Zn -6.80 4.53 -2.27
O -5.70 -5.68 1.13
O -5.70 -3.42 -1.11
O -5.68 1.15 -1.11
O -5.70 3.45 1.14
O -5.73 5.71 -1.15
Zn -4.54 -6.79 -2.32
Zn -4.58 -4.55 -0.01
Zn -4.57 4.54 -0.01
O -3.43 -5.63 -1.14
O -3.40 5.69 1.12
O -3.42 7.98 -1.19
Zn -2.29 -6.87 -0.00
Zn -2.26 6.83 -0.00
O -1.12 -7.96 -1.12
O -1.11 -5.68 1.15
O -1.14 5.69 -1.13
Zn -0.04 -6.86 -2.27
Zn 0.02 -4.56 -0.00
Zn 0.03 4.53 -0.02
Zn -0.01 6.84 -2.34
O 1.09 -5.68 -1.13
O 1.11 5.70 1.14
O 1.15 7.95 -1.14
Zn 2.27 -6.84 0.06
Zn 2.29 -4.55 -2.27
Zn 2.29 4.56 -2.29
Zn 2.28 6.81 -0.01
O 3.41 -5.68 1.15
O 3.40 -3.40 -1.12
O 3.41 3.42 1.11
O 3.40 5.71 -1.14
Zn 4.55 -4.53 -0.01
Zn 4.55 -2.30 -2.28
Zn 4.55 0.00 0.01
Zn 4.53 2.29 -2.28
Zn 4.55 4.52 0.00
O 5.67 -5.70 -1.14
O 5.66 -3.40 1.12
O 5.71 -1.14 -1.14
O 5.71 1.13 1.19
O 5.69 3.40 -1.13
Zn 6.83 -2.26 -0.02
Zn 6.79 -0.02 -2.24
Zn 6.86 2.26 0.01

Relaxed (Å):
Zn (-6.71, -0.15, 1.59); O (-6.74, -1.58, 0.50); O (-6.33, 1.07, 2.90); O (-5.14, 0.70, 0.69); Zn (-6.76, -3.43, 0.19); Zn (-4.91, -1.30, -0.22); Zn (-4.63, 1.58, 2.44); Zn (-3.26, 1.21, 0.07); O (-7.67, -4.99, 0.36); O (-4.97, -3.21, -0.65); O (-3.20, -0.54, -0.67); O (-2.90, 1.92, 2.06); O (-2.48, 2.82, -0.52); Zn (-4.33, -6.87, -1.58); Zn (-6.82, -6.35, -0.32); Zn (-2.12, 3.40, 1.28); O (-5.81, -7.63, -1.05); O (-1.10, 4.97, 1.31); O (-1.47, 4.91, -3.20); Zn (-3.48, -3.90, -1.35); Zn (-1.94, 4.10, -1.69); O (-3.01, -5.74, -1.97); O (-1.72, -3.29, -1.74); O (-1.35, 5.48, -0.15); Zn (-1.29, -5.24, -2.32); Zn (-1.72, -1.36, -1.33); Zn (0.44, 5.80, 0.28); Zn (-0.17, 6.09, -3.11); O (0.45, -4.89, -2.71); O (2.12, 6.21, 0.00); O (1.17, 7.22, -3.00); Zn (2.16, -5.14, -2.02); Zn (0.29, -3.07, -2.14); Zn (5.18, 5.13, -2.58); Zn (2.51, 6.86, -1.86); O (3.56, -6.25, -1.71); O (0.10, -1.18, -1.79); O (4.90, 4.80, 1.58); O (4.32, 6.39, -1.58); Zn (4.78, -5.22, -0.94); Zn (1.78, -1.16, -1.11); Zn (3.90, 0.30, 1.01); Zn (4.97, 2.94, -1.79); Zn (3.84, 5.33, 0.05); O (2.25, -3.10, -1.41); O (5.43, -3.70, -0.28); O (3.51, -0.73, -0.45); O (4.34, 1.31, 2.35); O (4.03, 3.30, -0.19); Zn (3.97, -2.71, -0.62); Zn (4.63, 0.46, -1.88); Zn (4.53, 2.99, 1.68)